A relaxed molecule: calculated positions (Å); atoms in no particular order

atom,x (Å),y (Å),z (Å)
H1,0.491,3.418,-1.205
O2,-0.574,-2.443,2.672
O3,-2.535,-0.291,2.978
H4,-0.190,1.113,-3.350
C5,-0.184,-0.451,1.296
C6,-1.590,-0.215,0.720
H7,-2.819,-1.775,1.572
C8,0.963,-0.267,0.280
H9,-1.938,-0.940,3.368
C10,2.606,1.086,-1.864
H11,0.853,-3.538,0.753
H12,-0.127,-0.554,-2.790
N13,0.696,-2.543,0.760
C14,-2.719,-0.689,1.634
H15,-1.696,0.853,0.534
H16,2.902,0.125,-2.280
Si17,0.889,0.990,-1.149
H18,-0.570,2.681,-0.009
H19,1.858,0.049,0.835
H20,-3.656,-0.252,1.295
C21,-0.316,0.473,-2.475
H22,-1.684,-0.725,-0.242
O23,1.970,-2.047,-1.083
H24,1.136,2.939,0.359
H25,2.646,1.837,-2.655
H26,3.339,1.366,-1.105
C27,0.435,2.654,-0.428
H28,-1.354,0.551,-2.155
C29,1.295,-1.680,-0.154
H30,-0.063,0.178,2.177
C31,-0.063,-1.904,1.714

SMILES: C[Si](C)(C)[C@@H]1C(=O)NC(=O)[C@@H]1CCO